## Computed tautomers (gas phase, 298.15 K, ±1.7 kJ/mol)

| tautomer A | tautomer B | ΔH (A to B) (kJ/mol) | ΔG (A to B) (kJ/mol) |
| --- | --- | --- | --- |
| C#CCN=C(O)NCF | C#CCNC(=O)NCF | -63 | -64 |
| C#CCNC(O)=NCF | C#CCNC(=O)NCF | -61 | -62 |
| C#CNC(O)=NN(C)C | C#CNC(=O)NN(C)C | -47 | -47 |
| C#CN=C(O)NN(C)C | C#CNC(=O)NN(C)C | -39 | -41 |
| C=CCNC(O)=NCF | C=CCNC(=O)NCF | -63 | -66 |
| C=CCN=C(O)NCF | C=CCNC(=O)NCF | -66 | -68 |
| C=CCN=C(N)O | C=CCNC(N)=O | -60 | -63 |
| C=CCNC(=N)O | C=CCNC(N)=O | -62 | -64 |